**Conformers, computed (gas phase, atoms numbered as in the SMILES, hydrogens last, machine-learned potential, ±0.4 kJ/mol)**

Br/C=C/C=C\C=C/c1cccs1:

conformer,shape,relative energy (kJ/mol)
1,C2-C3-C4-C5 -180°; C4-C5-C6-C7 180°; C6-C7-C8-C9 -180°,0.00
2,C2-C3-C4-C5 -179°; C4-C5-C6-C7 -171°; C6-C7-C8-C9 32°,2.04
3,C2-C3-C4-C5 -36°; C4-C5-C6-C7 166°; C6-C7-C8-C9 -28°,11.92
4,C2-C3-C4-C5 172°; C4-C5-C6-C7 -50°; C6-C7-C8-C9 -24°,13.85

C#C/C=C/C=C/C=C\C(F)(F)F:

conformer,shape,relative energy (kJ/mol)
1,C3-C4-C5-C6 -180°; C5-C6-C7-C8 -180°; C7-C8-C9-F10 -121°,0.00
2,C3-C4-C5-C6 -24°; C5-C6-C7-C8 -178°; C7-C8-C9-F10 7°,13.51
3,C3-C4-C5-C6 180°; C5-C6-C7-C8 36°; C7-C8-C9-F10 159°,15.78
4,C3-C4-C5-C6 -30°; C5-C6-C7-C8 -39°; C7-C8-C9-F10 -158°,29.65
5,C3-C4-C5-C6 -27°; C5-C6-C7-C8 40°; C7-C8-C9-F10 -84°,30.90

C#C/C=C/C=C\C=C/C(F)(F)F:

conformer,shape,relative energy (kJ/mol)
1,C3-C4-C5-C6 -180°; C5-C6-C7-C8 180°; C7-C8-C9-F10 -121°,0.00
2,C3-C4-C5-C6 -41°; C5-C6-C7-C8 171°; C7-C8-C9-F10 -55°,10.72
3,C3-C4-C5-C6 178°; C5-C6-C7-C8 -58°; C7-C8-C9-F10 -15°,15.45